Geometry and vibrations (calculated, gas phase, Å, at the energy minimum):

OCC[C@H]1CCC[C@H]2OCCC[C@H]12, C11H20O2

33
C11H20O2
H -0.078 1.161 3.246
H -1.501 -1.418 0.879
C 0.707 2.494 -0.396
H 2.552 1.500 -0.878
C 0.502 -0.422 -0.868
C 0.300 -2.957 -0.824
H -0.105 -4.851 -1.046
H 0.091 0.838 -2.555
O -0.378 -4.032 -1.461
C -1.747 0.237 2.246
C -0.917 -0.579 1.262
H -1.235 -1.604 -1.432
C -0.146 -1.670 -1.484
C 0.269 1.537 0.691
H -2.675 0.560 1.770
H 1.198 3.354 0.059
H 0.073 -2.939 0.245
H -0.050 -1.001 1.783
H 1.384 -3.063 -0.935
H 1.154 1.201 1.257
H 1.397 -0.735 -0.310
H 1.909 2.473 -2.187
C 1.627 1.790 -1.385
C -0.424 0.302 0.117
C 0.962 0.546 -1.959
H -1.572 2.113 3.320
H -1.297 0.660 -0.443
H 1.645 0.028 -2.636
H -2.013 -0.361 3.120
C -0.971 1.465 2.684
O -0.584 2.251 1.572
H -0.186 2.860 -0.908
H 0.110 -1.739 -2.543

Vibrational wavenumbers, cm⁻¹: 67, 74, 93, 142, 155, 223, 252, 260, 290, 297, 329, 358, 388, 421, 434, 477, 508, 523, 566, 592, 787, 831, 850, 862, 884, 896, 918, 939, 983, 998, 1019, 1031, 1048, 1060, 1078, 1083, 1096, 1120, 1129, 1150, 1163, 1184, 1190, 1217, 1221, 1237, 1256, 1266, 1279, 1291, 1313, 1319, 1324, 1337, 1347, 1365, 1372, 1383, 1384, 1386, 1392, 1402, 1414, 1417, 1458, 1483, 1489, 1494, 1496, 1505, 1507, 1510, 1535, 2925, 2968, 2972, 2993, 3002, 3008, 3013, 3022, 3036, 3037, 3039, 3046, 3067, 3077, 3081, 3086, 3087, 3094, 3104, 3860
Zero-point energy: 189.7 kcal/mol
Entropy at 298.15 K (vibrations below 60 cm^-1 counted as 60): 458.7 J/(mol K)
Rotational constants (GHz): 1.079, 0.559, 0.388

OCC[C@H]1CCCC[C@H](/C=C/c2ccccc2)C1, C17H24O

42
C17H24O
C -0.644 -1.671 2.985
H -0.529 2.389 -0.071
C -2.475 -2.453 4.340
C 2.060 1.806 -1.993
C 0.195 0.102 -1.880
H 1.410 3.419 -0.735
H 0.245 0.290 -2.956
H 3.570 -0.148 -1.179
H 1.411 -2.270 -0.873
H -3.581 -1.331 1.339
C -1.092 0.739 -1.338
C -1.649 0.072 -0.110
H -4.418 -2.304 3.437
C 1.288 3.103 -1.776
H 0.082 -0.979 -1.777
H -2.009 2.635 -0.962
H 1.757 3.878 -2.387
C 1.536 0.553 -1.284
C -3.359 -2.118 3.318
H -2.677 0.333 0.128
C 2.372 -1.806 -0.635
H 0.415 -1.484 2.855
C -0.976 -0.722 0.729
H 0.073 -0.928 0.550
C -1.522 -1.320 1.955
H -0.420 -2.486 4.956
H 2.100 1.587 -3.066
H -1.843 0.619 -2.126
H -2.844 -2.893 5.256
H 3.158 -2.527 -0.873
H 2.358 -2.268 1.259
C -0.992 2.247 -1.051
C -2.888 -1.561 2.137
H -0.581 4.086 -2.074
O 2.423 -1.460 0.747
C 2.590 -0.548 -1.448
H 2.641 -0.832 -2.505
C -1.114 -2.228 4.169
C -0.207 3.060 -2.080
H 1.425 0.764 -0.216
H -0.384 2.675 -3.089
H 3.093 1.977 -1.678

Vibrational wavenumbers, cm⁻¹: 32, 38, 49, 70, 91, 108, 124, 140, 174, 203, 231, 260, 270, 286, 316, 338, 348, 397, 403, 412, 446, 488, 495, 514, 531, 577, 627, 654, 708, 758, 766, 802, 818, 847, 856, 860, 861, 886, 907, 929, 939, 963, 986, 989, 1000, 1009, 1014, 1020, 1024, 1050, 1067, 1080, 1092, 1097, 1102, 1126, 1149, 1162, 1171, 1181, 1197, 1202, 1234, 1240, 1251, 1266, 1273, 1294, 1301, 1309, 1323, 1335, 1337, 1348, 1358, 1367, 1377, 1385, 1394, 1396, 1401, 1407, 1414, 1458, 1472, 1482, 1486, 1491, 1492, 1505, 1506, 1531, 1534, 1624, 1650, 1705, 2994, 2999, 3009, 3015, 3018, 3019, 3022, 3024, 3041, 3047, 3052, 3061, 3067, 3070, 3074, 3076, 3126, 3170, 3177, 3178, 3187, 3194, 3206, 3848
Zero-point energy: 235.7 kcal/mol
Entropy at 298.15 K (vibrations below 60 cm^-1 counted as 60): 557.4 J/(mol K)
Rotational constants (GHz): 0.667, 0.229, 0.187

OCC[C@H]1CCCC[C@H](/C=C\c2ccccc2)C1, C17H24O

42
C17H24O
H -0.233 -2.059 -1.443
H 2.053 2.419 -0.017
O -0.127 1.640 -2.469
H -4.614 2.452 2.244
H 2.074 -2.430 -1.150
H -0.341 2.354 -0.539
H 2.773 -3.539 0.000
H 1.389 -2.583 1.822
H 3.710 0.620 0.306
C -0.665 -1.442 -0.661
H -2.745 -1.340 1.568
C -2.595 0.059 -0.053
H 0.485 -3.439 0.591
H 1.420 0.094 1.622
C 0.388 2.355 -1.354
C 0.840 0.035 0.696
H -0.564 -1.362 1.457
H 4.361 -1.858 0.095
H -2.683 1.648 -1.494
H 1.346 -0.200 -1.370
H -0.379 0.765 -2.159
H 0.498 3.385 -1.689
C -2.972 1.329 -0.501
C -1.825 -0.832 -0.948
C -3.689 2.187 0.324
H 3.675 -0.107 -1.283
H 2.467 1.991 -1.672
C 2.325 -2.549 -0.092
H 3.320 -1.411 1.419
H -3.962 3.170 -0.034
C 1.740 0.344 -0.507
C 0.131 -1.330 0.618
H 0.058 0.793 0.778
H -4.008 0.185 3.035
C 3.357 -1.499 0.331
C -3.709 0.514 2.049
C 1.067 -2.533 0.778
C -4.055 1.785 1.604
H -2.240 -0.975 -1.940
C 3.185 -0.119 -0.307
C -2.988 -0.343 1.226
C 1.733 1.826 -0.880

Vibrational wavenumbers, cm⁻¹: 24, 50, 64, 85, 94, 118, 128, 168, 182, 216, 230, 253, 302, 322, 334, 361, 394, 411, 424, 440, 465, 479, 503, 542, 548, 625, 642, 674, 714, 742, 758, 782, 799, 811, 818, 867, 871, 881, 901, 924, 939, 946, 975, 994, 1004, 1008, 1009, 1018, 1028, 1050, 1069, 1071, 1080, 1100, 1102, 1120, 1152, 1162, 1172, 1183, 1201, 1214, 1220, 1230, 1235, 1252, 1263, 1277, 1302, 1320, 1333, 1338, 1342, 1357, 1360, 1379, 1381, 1395, 1397, 1406, 1410, 1412, 1428, 1442, 1476, 1479, 1487, 1490, 1495, 1499, 1512, 1523, 1532, 1623, 1649, 1681, 3010, 3014, 3017, 3018, 3022, 3025, 3030, 3033, 3054, 3060, 3065, 3068, 3072, 3073, 3078, 3097, 3125, 3147, 3174, 3181, 3190, 3198, 3208, 3787
Zero-point energy: 236.2 kcal/mol
Entropy at 298.15 K (vibrations below 60 cm^-1 counted as 60): 545.5 J/(mol K)
Rotational constants (GHz): 0.660, 0.287, 0.234

OCC[C@H]1CCCC[C@@H](/C=C\c2ccccc2)C1, C17H24O

42
C17H24O
O -1.720 -2.873 -1.879
C 1.123 3.503 -2.217
H -0.056 -3.592 -1.021
C 0.495 -1.242 0.163
H -2.429 -2.972 0.795
H 0.369 0.896 0.461
C -0.206 -1.040 3.054
H 0.304 1.031 3.134
H 0.283 -2.010 2.923
C 1.137 0.119 0.493
H 3.007 1.519 -2.108
H 1.110 -2.029 0.614
H -0.823 -3.444 1.316
C 2.197 0.455 -0.515
H 1.434 -0.001 3.983
H 2.461 -0.751 1.932
H -2.225 -1.262 2.317
H -0.686 -1.073 4.033
H 0.202 5.344 -2.811
H -2.420 1.993 -2.336
C 1.789 0.113 1.884
C -1.430 2.423 -2.291
C 0.944 2.158 -1.879
H 0.542 -1.404 -0.916
H 2.420 0.999 1.978
H -1.584 -0.879 -0.124
C -1.279 -0.828 1.983
C 0.835 0.077 3.073
C -1.119 -3.564 -0.791
C -1.240 3.766 -2.599
C -0.962 -1.412 0.600
H -2.669 -2.868 -1.740
H 2.121 3.923 -2.194
C -1.366 -2.887 0.546
H -1.459 0.246 1.894
H -0.502 0.574 -1.729
C -0.348 1.625 -1.935
C 0.043 4.303 -2.565
H -1.472 -4.598 -0.752
H 3.142 -0.066 -0.387
C 2.117 1.345 -1.513
H -2.082 4.385 -2.874

Vibrational wavenumbers, cm⁻¹: 21, 31, 49, 61, 73, 119, 138, 141, 168, 208, 232, 258, 273, 290, 318, 331, 376, 405, 414, 419, 467, 497, 509, 522, 566, 574, 626, 675, 711, 731, 773, 784, 811, 814, 830, 860, 864, 889, 907, 924, 937, 969, 985, 989, 996, 1004, 1008, 1017, 1048, 1052, 1065, 1072, 1086, 1097, 1102, 1112, 1142, 1145, 1168, 1172, 1193, 1199, 1220, 1236, 1248, 1258, 1271, 1287, 1301, 1315, 1326, 1331, 1348, 1356, 1362, 1372, 1380, 1386, 1397, 1398, 1406, 1412, 1424, 1440, 1480, 1481, 1486, 1491, 1494, 1506, 1509, 1525, 1532, 1622, 1650, 1692, 3000, 3001, 3006, 3016, 3019, 3021, 3025, 3030, 3041, 3049, 3059, 3061, 3067, 3069, 3072, 3109, 3122, 3152, 3172, 3180, 3190, 3198, 3206, 3841
Zero-point energy: 235.7 kcal/mol
Entropy at 298.15 K (vibrations below 60 cm^-1 counted as 60): 557.1 J/(mol K)
Rotational constants (GHz): 0.532, 0.260, 0.214

OCC[C@H]1CCCC[C@]2(C(F)(F)F)CCC[C@@H]12, C13H21F3O

38
C13H21F3O
C -0.368 -2.631 0.450
H -0.207 -3.612 0.905
H -0.359 -1.482 2.290
F 0.497 0.497 -2.604
C 0.715 0.325 0.349
C -1.053 -1.731 1.481
C 2.997 0.760 -0.125
C 1.673 1.485 0.079
H -0.658 1.258 1.600
H -1.486 1.280 -1.316
C 0.391 -0.709 -2.018
H -1.849 -2.318 1.943
H -2.458 -0.119 1.596
C -0.740 0.721 0.650
H 2.750 -0.209 -2.038
H 1.359 -2.907 -0.794
H 1.075 -0.113 1.286
C -1.687 -0.464 0.906
C 0.993 -2.173 -0.072
O -2.552 2.828 1.413
H -2.203 -0.732 -0.018
C 2.617 -0.452 -0.986
H -3.070 2.981 -0.591
H 3.384 0.433 0.842
H 3.763 1.372 -0.596
C 1.116 -0.770 -0.686
C -2.707 2.239 0.125
F 0.902 -1.599 -2.886
H -0.693 2.583 -0.443
H -3.401 3.168 1.695
C -1.356 1.724 -0.329
H 1.395 2.023 -0.827
H 3.238 -1.323 -0.782
H 1.691 2.197 0.905
F -0.921 -0.977 -1.947
H 1.703 -2.185 0.760
H -3.435 1.425 0.165
H -1.055 -2.793 -0.381

Vibrational wavenumbers, cm⁻¹: 45, 72, 92, 113, 131, 141, 183, 190, 223, 247, 253, 269, 276, 297, 317, 369, 373, 394, 427, 436, 479, 500, 518, 550, 578, 600, 644, 661, 738, 781, 812, 816, 834, 871, 898, 908, 940, 946, 975, 982, 1001, 1017, 1041, 1057, 1071, 1082, 1105, 1112, 1113, 1131, 1137, 1163, 1179, 1188, 1205, 1217, 1228, 1239, 1255, 1266, 1280, 1288, 1303, 1310, 1326, 1333, 1348, 1354, 1360, 1376, 1386, 1387, 1392, 1400, 1406, 1419, 1437, 1454, 1484, 1490, 1496, 1499, 1501, 1501, 1510, 1520, 1534, 2999, 3014, 3020, 3022, 3027, 3035, 3038, 3045, 3046, 3057, 3064, 3066, 3070, 3072, 3080, 3089, 3099, 3109, 3115, 3123, 3863
Zero-point energy: 208.5 kcal/mol
Entropy at 298.15 K (vibrations below 60 cm^-1 counted as 60): 521.2 J/(mol K)
Rotational constants (GHz): 0.632, 0.384, 0.355